A relaxed molecule: computed positions (Å); atoms in the order of the SMILES, hydrogens last

# C[S@](=O)[C@H]1CCC=C1C=O

atom x y z
C1 -0.610 -2.605 -0.902
S2 -1.233 -0.926 -0.758
O3 -0.932 -0.253 -2.048
C4 0.037 -0.334 0.430
C5 1.352 0.005 -0.296
C6 1.297 1.523 -0.560
C7 0.253 2.005 0.401
C8 -0.419 0.992 0.962
C9 -1.492 1.130 1.947
O10 -2.055 0.182 2.451
H11 -0.742 -3.118 0.050
H12 -1.204 -3.089 -1.672
H13 0.437 -2.583 -1.197
H14 0.118 -1.098 1.203
H15 2.185 -0.233 0.366
H16 1.472 -0.557 -1.219
H17 2.259 2.011 -0.401
H18 0.981 1.732 -1.582
H19 0.055 3.051 0.600
H20 -1.758 2.164 2.223